# Geometry (computed, gas phase, Å, at the energy minimum)

21
C11H7N3
C 1.37 -0.17 -0.74
N 2.06 1.66 -2.70
H 3.78 0.50 -2.83
C -0.20 -0.95 0.91
C 0.48 0.89 -1.06
C -0.73 1.03 -0.40
C -1.09 0.12 0.59
C 1.02 -1.09 0.24
C 0.92 1.79 -2.08
H 0.07 -2.68 2.19
N -1.72 -1.78 2.60
C -2.57 -0.75 2.28
H -1.40 1.84 -0.65
C 2.84 0.59 -2.31
N 2.57 -0.30 -1.40
H -3.49 -0.72 2.85
H 0.29 2.62 -2.37
H 1.70 -1.89 0.48
H -3.02 0.97 1.12
C -2.31 0.18 1.33
C -0.60 -1.86 1.94

Structure: c1cc2cc3cncnc3cc2cn1